## Electron affinities of radicals, computed (gas phase, 298.15 K, ±0.02 eV)

radical: anion, electron affinity (eV)
C1[N]CC2OCCC2N1: C1[N-]CC2OCCC2N1, 1.120
C1[N]C2CCOC2CN1: C1[N-]C2CCOC2CN1, 1.246
C1[N]CC2SCCC2N1: C1[N-]CC2SCCC2N1, 1.323
C1[N]C2CCSC2CN1: C1[N-]C2CCSC2CN1, 1.365
C1NCC2=C([N]N=N2)O1: C1NCc2nn[n-]c2O1, 2.936
C1[N]Cc2nnoc2N1: C1[N-]Cc2nnoc2N1, 1.878
C1[N]c2onnc2CN1: C1[N-]c2onnc2CN1, 2.387
C1[N]c2[nH]nnc21: C1[N-]c2[nH]nnc21, 1.795
C1NC2=C1N=N[N]2: C1Nc2[n-]nnc21, 2.765
C1[N]c2nnsc2N1: C1[N-]c2nnsc2N1, 1.466
C1[N]c2snnc2N1: C1[N-]c2snnc2N1, 1.817
C1[N]c2snnc2C2CCC2S1: C1[N-]c2snnc2C2CCC2S1, 2.501